Conformers (calculated, gas phase, atoms numbered as in the SMILES, hydrogens last, from a machine-learned potential, ±0.1 kcal/mol)

Fc1ccc([C@H](c2ccccc2)C2CCC2)cc1

conformer,shape,energy above the lowest (kcal/mol)
1,C4-C5-C6-C7 -135°; C5-C6-C7-C8 -101°; C5-C6-C13-C14 -67°,0.00
2,C4-C5-C6-C7 -72°; C5-C6-C7-C8 132°; C5-C6-C13-C14 -65°,0.00
3,C4-C5-C6-C7 -77°; C5-C6-C7-C8 -55°; C5-C6-C13-C14 -164°,0.84
4,C4-C5-C6-C7 -136°; C5-C6-C7-C8 -112°; C5-C6-C13-C14 48°,1.18
5,C4-C5-C6-C7 41°; C5-C6-C7-C8 63°; C5-C6-C13-C14 -54°,1.79

CC(=O)NCOc1nnno1

conformer,shape,energy above the lowest (kcal/mol)
1,C1-C2-N4-C5 176°; C2-N4-C5-O6 -90°; N4-C5-O6-C7 -66°; C5-O6-C7-N8 2°,0.00
2,C1-C2-N4-C5 -12°; C2-N4-C5-O6 -77°; N4-C5-O6-C7 -69°; C5-O6-C7-N8 -1°,2.48
3,C1-C2-N4-C5 175°; C2-N4-C5-O6 -87°; N4-C5-O6-C7 -180°; C5-O6-C7-N8 2°,2.65
4,C1-C2-N4-C5 -12°; C2-N4-C5-O6 -78°; N4-C5-O6-C7 -179°; C5-O6-C7-N8 0°,4.10
5,C1-C2-N4-C5 11°; C2-N4-C5-O6 79°; N4-C5-O6-C7 -177°; C5-O6-C7-N8 0°,4.11

CC(=O)c1ccnc(NS(=O)(=O)C2CCCCC2)n1

conformer,shape,energy above the lowest (kcal/mol)
1,C1-C2-C4-C5 179°; N7-C8-N9-S10 -154°; C8-N9-S10-O11 36°; N9-S10-C13-C14 -61°; S10 on C13 equatorial,0.00
2,C1-C2-C4-C5 178°; N7-C8-N9-S10 -34°; C8-N9-S10-O11 -164°; N9-S10-C13-C14 -176°; S10 on C13 equatorial,0.71
3,C1-C2-C4-C5 -179°; N7-C8-N9-S10 154°; C8-N9-S10-O11 -164°; N9-S10-C13-C14 -170°; S10 on C13 axial,1.71
4,C1-C2-C4-C5 -178°; N7-C8-N9-S10 38°; C8-N9-S10-O11 16°; N9-S10-C13-C14 67°; S10 on C13 equatorial,2.67
5,C1-C2-C4-C5 180°; N7-C8-N9-S10 -40°; C8-N9-S10-O11 -14°; N9-S10-C13-C14 174°; S10 on C13 equatorial,2.84